Tautomeric equilibria, computed (isolated molecules, 298.15 K, from a machine-learned potential, ±1.5 kJ/mol):

tautomer A,tautomer B,ΔH (A to B) (kJ/mol),ΔG (A to B) (kJ/mol),B at equilibrium (%)
CC(O)=CC(=O)OO,CC(=O)CC(=O)OO,12.8,8.0,4
C=C(O)CC(=O)OO,CC(=O)CC(=O)OO,-40.6,-44.3,>99
C=C(O)C=C(O)OO,CC(=O)CC(=O)OO,-135.9,-137.4,>99